**Geometry (calculated, gas phase, Å, at the energy minimum)**

24
C8H14O2
C -0.3799 -2.2366 -2.6936
H -0.8310 2.1678 2.5838
C -0.2294 -1.7148 -0.2466
C -1.2170 1.9387 1.5848
H 1.3179 -1.3517 -1.5898
H -1.3846 -2.5862 -2.4643
O -2.4839 1.3216 1.6597
H -0.4523 -1.4548 -3.4504
H 1.6161 1.8854 1.7547
H 0.5615 -2.0064 1.7192
O -0.1899 -0.1552 1.6168
C 0.4941 -1.2226 0.9657
H 1.2850 1.8005 -1.2948
H -0.5816 0.8531 -0.1479
C -0.2165 1.0556 0.8639
H 1.5086 -0.9149 0.6971
C 0.3064 -1.7289 -1.4673
H -1.2436 -2.0718 -0.0964
H -2.3234 0.4336 1.9911
H 0.1782 -3.0608 -3.1388
C 1.1383 1.6879 0.8010
C 1.7494 2.0064 -0.3387
H 2.7193 2.4825 -0.3481
H -1.3416 2.8715 1.0387
SMILES: C=C[C@H](CO)OC/C=C/C

24
C8H14O2
H 1.5234 -0.6238 -0.6653
C -0.9734 -2.0518 1.9160
H 2.4026 1.0841 1.0487
H -2.4554 -0.3008 0.2500
H -0.0176 -2.1769 0.0027
H 0.2550 2.3649 -1.8184
C -0.6102 -1.4494 0.5715
O 0.1993 -0.3201 0.8788
H 0.1994 0.4875 -1.0266
C -1.8264 -1.0570 -0.2076
C 1.7621 1.3104 0.2045
C 1.8165 2.5323 -0.3303
H -1.5292 -2.3337 -1.8545
C 0.9027 0.1810 -0.2509
H 0.5492 3.9986 -1.2245
H 1.6813 3.2576 -2.3377
H -1.5922 -1.3358 2.4670
O 0.1809 -2.3968 2.6496
C 1.0268 3.0552 -1.4887
H -3.0542 -1.2913 -1.9064
H 0.7466 -1.6194 2.6298
H -1.5482 -2.9633 1.7662
C -2.1546 -1.5851 -1.3851
H 2.5155 3.2336 0.1112
SMILES: C=C[C@H](CO)OC/C=C\C